Relaxed molecules, computed positions (Å). Atoms in the order of the SMILES, hydrogens last

Positions:
C1 0.465 0.625 -1.337
N2 0.313 0.515 0.107
C3 0.224 1.838 0.700
C4 -0.863 -0.275 0.430
C5 -0.658 -1.769 0.232
N6 0.627 -2.174 0.353
O7 -1.592 -2.521 0.031
H8 -0.383 1.153 -1.796
H9 1.379 1.168 -1.569
H10 0.530 -0.368 -1.780
H11 1.121 2.406 0.459
H12 0.150 1.752 1.783
H13 -0.648 2.401 0.335
H14 -1.104 -0.134 1.485
H15 -1.747 0.013 -0.152
H16 0.844 -3.147 0.246
H17 1.343 -1.480 0.473

SMILES: CN(C)CC(N)=O


Positions:
C1 -0.832 2.435 -0.590
C2 -0.911 1.102 0.166
C3 0.262 1.019 1.136
C4 -2.218 1.067 0.968
C5 -0.999 0.013 -0.870
C6 -0.252 -1.066 -1.163
C7 0.956 -1.545 -0.517
N8 1.512 -2.610 -0.964
C9 2.684 -3.000 -0.268
F10 3.187 -4.103 -0.801
F11 2.448 -3.251 1.030
F12 3.641 -2.060 -0.313
H13 -1.683 2.555 -1.261
H14 -0.839 3.263 0.119
H15 0.080 2.494 -1.181
H16 0.233 0.106 1.730
H17 0.206 1.861 1.827
H18 1.220 1.082 0.621
H19 -2.311 0.134 1.523
H20 -2.240 1.894 1.678
H21 -3.084 1.162 0.311
H22 -1.864 0.147 -1.515
H23 -0.567 -1.689 -1.992
H24 1.371 -1.005 0.327

SMILES: CC(C)(C)/C=C\C=N\C(F)(F)F


Positions:
N1 2.186 0.103 -2.233
C2 1.158 0.205 -1.713
C3 -0.133 0.316 -1.024
C4 -0.519 -1.014 -0.358
C5 0.526 -1.527 0.588
C6 0.158 -2.232 1.813
O7 0.595 -0.872 1.861
C8 -0.096 1.454 -0.028
C9 -0.522 2.792 -0.424
O10 -1.383 1.935 0.337
H11 -0.888 0.564 -1.773
H12 -0.695 -1.763 -1.133
H13 -1.452 -0.854 0.182
H14 1.499 -1.736 0.156
H15 0.845 -2.947 2.246
H16 -0.891 -2.380 2.039
H17 0.596 1.340 0.797
H18 -0.144 3.651 0.113
H19 -0.838 2.965 -1.445

SMILES: N#C[C@@H](C[C@@H]1CO1)[C@H]1CO1


Positions:
C1 0.323 1.703 1.084
C2 -0.730 0.807 0.438
C3 -1.684 1.649 -0.402
C4 -0.085 -0.292 -0.408
C5 -1.042 -1.427 -0.748
O6 -2.221 -1.377 -0.937
O7 -0.362 -2.601 -0.796
C8 1.028 -2.381 -0.529
C9 1.093 -1.049 0.201
O10 2.367 -0.491 -0.032
H11 0.949 2.173 0.323
H12 0.962 1.156 1.779
H13 -0.159 2.498 1.650
H14 -1.302 0.319 1.232
H15 -1.126 2.183 -1.175
H16 -2.185 2.391 0.220
H17 -2.436 1.031 -0.882
H18 0.264 0.128 -1.359
H19 1.396 -3.221 0.050
H20 1.577 -2.309 -1.468
H21 0.921 -1.201 1.272
H22 2.448 0.314 0.484

SMILES: CC(C)[C@@H]1C(=O)OC[C@H]1O


Positions:
N1 1.421 0.287 -2.027
C2 0.456 -0.608 -2.335
O3 -0.052 -0.713 -3.435
C4 0.040 -1.507 -1.173
N5 -0.680 -0.785 -0.140
C6 -0.032 -0.061 0.791
O7 1.184 -0.014 0.891
C8 -0.921 0.728 1.742
N9 -0.259 0.909 2.958
Cl10 -1.306 2.289 0.810
H11 1.672 0.971 -2.717
H12 1.744 0.379 -1.077
H13 -0.605 -2.282 -1.574
H14 0.918 -1.959 -0.714
H15 -1.666 -0.630 -0.263
H16 -1.900 0.281 1.876
H17 -0.721 1.561 3.572
H18 0.711 1.151 2.814

SMILES: NC(=O)CNC(=O)[C@@H](N)Cl


Positions:
C1 -3.175 -0.300 -1.167
C2 -2.923 0.685 -0.066
O3 -3.771 1.446 0.349
C4 -1.525 0.727 0.539
O5 -1.460 1.741 1.514
C6 -1.161 -0.609 1.123
C7 0.041 -1.191 1.030
C8 1.244 -0.634 0.391
C9 1.588 0.717 0.511
C10 2.737 1.206 -0.102
C11 3.560 0.358 -0.834
C12 3.237 -0.992 -0.940
C13 2.094 -1.483 -0.325
H14 -2.458 -0.142 -1.973
H15 -3.021 -1.314 -0.799
H16 -4.188 -0.187 -1.539
H17 -0.835 0.957 -0.280
H18 -2.342 2.140 1.530
H19 -1.944 -1.122 1.673
H20 0.156 -2.178 1.465
H21 0.971 1.376 1.105
H22 2.993 2.251 0.003
H23 4.454 0.741 -1.305
H24 3.879 -1.661 -1.496
H25 1.848 -2.534 -0.403

SMILES: CC(=O)[C@@H](O)/C=C\c1ccccc1